Electron affinities of radicals (computed, isolated molecules, 298.15 K, ±0.02 eV)

{"radical": "O=CC1=NC=C[N]1", "anion": "O=Cc1ncc[n-]1", "electron_affinity_ev": 3.336}
{"radical": "O=[N+]([O-])C1=C[N]C(Br)=N1", "anion": "O=[N+]([O-])c1c[n-]c(Br)n1", "electron_affinity_ev": 4.026}
{"radical": "O=[N+]([O-])C1=C[N]C(C2CC2)=N1", "anion": "O=[N+]([O-])c1c[n-]c(C2CC2)n1", "electron_affinity_ev": 3.465}
{"radical": "O=[N+]([O-])C1=C[N]C(CO)=N1", "anion": "O=[N+]([O-])c1c[n-]c(CO)n1", "electron_affinity_ev": 3.937}
{"radical": "O=[N+]([O-])C1=C[N]C(Cc2ccccc2)=N1", "anion": "O=[N+]([O-])c1c[n-]c(Cc2ccccc2)n1", "electron_affinity_ev": 3.718}
{"radical": "O=[N+]([O-])C1=C[N]C(Cl)=N1", "anion": "O=[N+]([O-])c1c[n-]c(Cl)n1", "electron_affinity_ev": 3.991}
{"radical": "O=[N+]([O-])C1=C[N]C(O)=N1", "anion": "O=[N+]([O-])c1c[n-]c(O)n1", "electron_affinity_ev": 3.469}
{"radical": "[O]c1nc([N+](=O)[O-])c[nH]1", "anion": "O=[N+]([O-])c1c[nH]c([O-])n1", "electron_affinity_ev": 3.024}
{"radical": "O=[N+]([O-])C1=C[N]C(S)=N1", "anion": "O=[N+]([O-])c1c[n-]c(S)n1", "electron_affinity_ev": 3.592}
{"radical": "O=[N+]([O-])c1c[nH]c([S])n1", "anion": "O=[N+]([O-])c1c[nH]c([S-])n1", "electron_affinity_ev": 3.140}